Computed dissociation curves (gas phase, molecules kept rigid in the shapes that they have in contact, zero with the same shapes far apart, ±0.1 kcal/mol)

C#C/C=N/O and pyrrole (c1cc[nH]c1), N···N

distance (Å),interaction energy (kcal/mol)
2.55,-2.4
2.75,-6.2
2.95,-7.0
3.15,-6.5
3.35,-5.6
3.65,-4.1
3.95,-3.0
4.45,-1.6
4.95,-0.9
5.95,-0.4
6.95,-0.2
8.95,0.0

CS[C@@H]1C=CC1 and phenol (Oc1ccccc1), S···H

distance (Å),interaction energy (kcal/mol)
2.00,-3.9
2.20,-7.0
2.40,-7.7
2.60,-7.3
2.80,-6.5
3.10,-5.2
3.40,-4.0
3.90,-2.5
4.40,-1.6
5.40,-0.7
6.40,-0.3
8.40,-0.1

CC(C)C[SiH2]F and dimethyl ether (COC), Si···O

distance (Å),interaction energy (kcal/mol)
2.51,-1.2
2.71,-3.3
2.91,-3.7
3.11,-3.5
3.31,-2.9
3.61,-2.1
3.91,-1.4
4.41,-0.7
4.91,-0.4
5.91,-0.1
6.91,0.0
8.91,0.0

COC(=S)C[SiH3] and toluene (Cc1ccccc1), Si···C

distance (Å),interaction energy (kcal/mol)
3.20,-2.4
3.40,-4.4
3.60,-4.9
3.80,-4.6
4.00,-4.1
4.30,-3.1
4.60,-2.3
5.10,-1.4
5.60,-0.8
6.60,-0.3
7.60,-0.1
9.60,0.0

ethanol (CCO) and fluorobenzene (Fc1ccccc1), H···C

distance (Å),interaction energy (kcal/mol)
2.20,-1.8
2.40,-3.5
2.60,-3.9
2.80,-3.7
3.00,-3.2
3.30,-2.5
3.60,-1.8
4.10,-1.1
4.60,-0.7
5.60,-0.3
6.60,-0.1
8.60,0.0

C=C(C)N1CC1 and methane (C), C···C

distance (Å),interaction energy (kcal/mol)
3.22,-0.4
3.42,-1.5
3.62,-1.7
3.82,-1.6
4.02,-1.4
4.32,-1.0
4.62,-0.7
5.12,-0.4
5.62,-0.2
6.62,-0.1
7.62,0.0
9.62,0.0